Electron affinities of radicals (computed, gas phase, 298.15 K, ±0.5 kcal/mol):

| radical | anion | electron affinity (kcal/mol) |
| --- | --- | --- |
| CCC1CN(C([NH])=O)CCO1 | CCC1CN(C([NH-])=O)CCO1 | 63.9 |